Bond dissociation enthalpies of C#CC1CCCC1C(C)(C)C (calculated, gas phase, 298.15 K, machine-learned potential, ±2 kJ/mol):

| bond | radicals formed | bond dissociation enthalpy (kJ/mol) |
| --- | --- | --- |
| C-H | [C]#CC1CCCC1C(C)(C)C + [H] | 555.9 |
| C-C | [C]#C + CC(C)(C)C1[CH]CCC1 | 508.9 |
| C-H | C#CC1CCCC1C([CH2])(C)C + [H] | 426.2 |
| C-H | C#CC1[CH]CCC1C(C)(C)C + [H] | 410.2 |
| C-H | C#CC1C[CH]CC1C(C)(C)C + [H] | 407.0 |
| C-H | C#CC1CC[CH]C1C(C)(C)C + [H] | 403.3 |
| C-H | C#CC1CCC[C]1C(C)(C)C + [H] | 400.1 |
| C-C | C#CC1CCCC1[C](C)C + [CH3] | 359.4 |
| C-H | C#C[C]1CCCC1C(C)(C)C + [H] | 355.5 |
| C-C | C#CC1[CH]CCC1 + C[C](C)C | 349.6 |